Isomers, calculated (gas phase, 298.15 K, machine-learned potential, ±0.9 kJ/mol)

C5H9N5O:

| isomer | ΔH relative to the lowest isomer listed (kJ/mol) |
| --- | --- |
| CN(C/C=N/O)c1nc[nH]n1 | 0 |
| CN(C/C=N\O)c1nc[nH]n1 | 3 |

C6H12O2:

| isomer | ΔH relative to the lowest isomer listed (kJ/mol) |
| --- | --- |
| OC[C@H]1CCC[C@H]1O | 0 |
| OC[C@H]1CCC[C@@H]1O | 0 |

C12H19NOSi:

| isomer | ΔH relative to the lowest isomer listed (kJ/mol) |
| --- | --- |
| COc1ccc([C@H]2C[N@]2[Si](C)(C)C)cc1 | 0 |
| COc1ccc([C@H]2C[N@@]2[Si](C)(C)C)cc1 | 0 |